Calculated proton affinities of C=CC=C(C(=O)c1ccc(N)cc1)S(C)=O (isolated molecules, 298.15 K, from a machine-learned potential, ±0.6 kcal/mol):

ion formed: atom; proton affinity (kcal/mol)
C=CC=C(C(=O)c1ccc(N)cc1)S(C)=[OH+]: O; 229.3
C=CC=C(C(=[OH+])c1ccc(N)cc1)S(C)=O: O; 223.9
C=CC=C(C(=O)c1ccc([NH3+])cc1)S(C)=O: N; 205.7